## Electron affinities of radicals, calculated (gas phase, 298.15 K, ±2 kJ/mol)

radical: anion, electron affinity (kJ/mol)
- CN1CCC([S])C1: CN1CCC([S-])C1, 208
- COC(=O)[C]1CCNC1: COC(=O)[C-]1CCNC1, 140
- COC(=O)C1CC[N]C1: COC(=O)C1CC[N-]C1, 92
- COC1CCN(C[O])C1: COC1CCN(C[O-])C1, 208